Heats of reaction (computed, isolated molecules, 298.15 K, ±0.6 kcal/mol):

reaction	heat of reaction (kcal/mol)
COC1CC(S)C(=O)O1 + ClCl (chlorine) -> O=C1OC(OCCl)CC1S + Cl (hydrogen chloride)	-29.6
COC1CC(S)C(=O)O1 + ClCl (chlorine) -> COC1(Cl)CC(S)C(=O)O1 + Cl (hydrogen chloride)	-30.8
COC1CC(S)OC1=O + ClCl (chlorine) -> COC1C(=O)OC(S)C1Cl + Cl (hydrogen chloride)	-26.1
COC1CC(S)OC1=O + ClCl (chlorine) -> O=C1OC(S)CC1OCCl + Cl (hydrogen chloride)	-32.1
COC1CCC(=O)O1 + ClCl (chlorine) -> O=C1CCC(OCCl)O1 + Cl (hydrogen chloride)	-31.1
COC1CCC(=O)O1 + ClCl (chlorine) -> COC1CC(Cl)C(=O)O1 + Cl (hydrogen chloride)	-25.0
CSC1CC(C)C(=O)O1 + ClCl (chlorine) -> CSC1(Cl)CC(C)C(=O)O1 + Cl (hydrogen chloride)	-29.6
CSC1CC(C)C(=O)O1 + OO (hydrogen peroxide) -> CC1CC(S(C)=O)OC1=O + O (water)	-50.7
CSC1CC(C)C(=O)O1 + ClCl (chlorine) -> CSC1OC(=O)C(C)C1Cl + Cl (hydrogen chloride)	-27.9
CSC1CC(C)OC1=O + ClCl (chlorine) -> CSC1C(=O)OC(C)C1Cl + Cl (hydrogen chloride)	-27.6
CSC1CC(C)OC1=O + OO (hydrogen peroxide) -> CC1CC(S(C)=O)C(=O)O1 + O (water)	-51.8
CSC1CC(C)OC1=O + ClCl (chlorine) -> CC1CC(SCCl)C(=O)O1 + Cl (hydrogen chloride)	-27.2
CSC1CC(F)C(=O)O1 + ClCl (chlorine) -> CSC1OC(=O)C(F)C1Cl + Cl (hydrogen chloride)	-25.2
CSC1CC(F)C(=O)O1 + OO (hydrogen peroxide) -> CS(=O)C1CC(F)C(=O)O1 + O (water)	-51.1
CSC1CC(F)C(=O)O1 + ClCl (chlorine) -> O=C1OC(SCCl)CC1F + Cl (hydrogen chloride)	-26.5
CSC1CC(F)OC1=O + ClCl (chlorine) -> CSC1(Cl)CC(F)OC1=O + Cl (hydrogen chloride)	-26.1
CSC1CC(F)OC1=O + ClCl (chlorine) -> CSC1C(=O)OC(F)C1Cl + Cl (hydrogen chloride)	-25.9
CSC1CC(F)OC1=O + OO (hydrogen peroxide) -> CS(=O)C1CC(F)OC1=O + O (water)	-51.7
CSC1CC(N)OC1=O + ClCl (chlorine) -> CSC1C(=O)OC(N)C1Cl + Cl (hydrogen chloride)	-27.7
CSC1CC(N)OC1=O + ClCl (chlorine) -> NC1CC(SCCl)C(=O)O1 + Cl (hydrogen chloride)	-26.6
CSC1CC(N)OC1=O + OO (hydrogen peroxide) -> CS(=O)C1CC(N)OC1=O + O (water)	-51.6
CSC1CC(O)C(=O)O1 -> CSC1C=CC(=O)O1 + O (water)	6.7
CSC1CC(O)C(=O)O1 + OO (hydrogen peroxide) -> CS(=O)C1CC(O)C(=O)O1 + O (water)	-51.3
CSC1CC(O)C(=O)O1 + ClCl (chlorine) -> CSC1OC(=O)C(O)C1Cl + Cl (hydrogen chloride)	-26.0
CSC1CC(O)C(=O)O1 + ClCl (chlorine) -> CSC1(Cl)CC(O)C(=O)O1 + Cl (hydrogen chloride)	-28.7
N#CC1CC(N)C(=O)O1 + ClCl (chlorine) -> N#CC1CC(N)(Cl)C(=O)O1 + Cl (hydrogen chloride)	-32.1
N#CC1CC(N)C(=O)O1 + ClCl (chlorine) -> N#CC1(Cl)CC(N)C(=O)O1 + Cl (hydrogen chloride)	-26.3
N#CC1CC(N)C(=O)O1 + O (water) -> NC(=O)C1CC(N)C(=O)O1	-24.2
N#CC1CC(N)C(=O)O1 + C (methane) -> C#N (hydrogen cyanide) + CC1CC(N)C(=O)O1	0.8
N#CC1CC(N)OC1=O + O (water) -> NC(=O)C1CC(N)OC1=O	-25.1
N#CC1CC(N)OC1=O + C (methane) -> C#N (hydrogen cyanide) + CC1CC(N)OC1=O	3.3
N#CC1CC(N)OC1=O + ClCl (chlorine) -> N#CC1CC(N)(Cl)OC1=O + Cl (hydrogen chloride)	-30.0
N#CC1CC(N)OC1=O + ClCl (chlorine) -> N#CC1C(=O)OC(N)C1Cl + Cl (hydrogen chloride)	-25.7
N#CC1CC(O)C(=O)O1 -> N#CC1CC(=O)C(=O)O1 + [H][H] (hydrogen)	25.2
N#CC1CC(O)C(=O)O1 -> N#CC1C=CC(=O)O1 + O (water)	7.7
N#CC1CC(O)C(=O)O1 + ClCl (chlorine) -> N#CC1OC(=O)C(O)C1Cl + Cl (hydrogen chloride)	-24.8
N#CC1CC(O)C(=O)O1 + C (methane) -> C#N (hydrogen cyanide) + CC1CC(O)C(=O)O1	-0.1